Computed conformers (isolated molecules, atoms numbered as in the SMILES, hydrogens last, from a machine-learned potential, ±0.4 kJ/mol)

CC(C)(C)CC(O)O

conformer  shape                                                                      ΔE (kJ/mol)
1          C1-C2-C5-C6 46°; C2-C5-C6-O7 -173°; C5-C6-O7-H21 -56°; C5-C6-O8-H22 177°   0.00
2          C1-C2-C5-C6 176°; C2-C5-C6-O7 69°; C5-C6-O7-H21 53°; C5-C6-O8-H22 -177°    1.00
3          C1-C2-C5-C6 45°; C2-C5-C6-O7 -76°; C5-C6-O7-H21 57°; C5-C6-O8-H22 178°     7.74
4          C1-C2-C5-C6 73°; C2-C5-C6-O7 -62°; C5-C6-O7-H21 -45°; C5-C6-O8-H22 46°     12.39
5          C1-C2-C5-C6 -57°; C2-C5-C6-O7 -73°; C5-C6-O7-H21 168°; C5-C6-O8-H22 -173°  12.89

CC(C)(C)C[C@@H](O)c1ccco1

conformer  shape                                                                   ΔE (kJ/mol)
1          C1-C2-C5-C6 74°; C2-C5-C6-O7 173°; C5-C6-O7-H25 67°; C5-C6-C8-C9 126°   0.00
2          C1-C2-C5-C6 62°; C2-C5-C6-O7 76°; C5-C6-O7-H25 176°; C5-C6-C8-C9 -101°  2.51
3          C1-C2-C5-C6 57°; C2-C5-C6-O7 70°; C5-C6-O7-H25 54°; C5-C6-C8-C9 -127°   4.46

CC(C)[C@@H](O)CC(N)=O

conformer  shape                                                                                                                         ΔE (kJ/mol)
1          C1-C2-C4-O5 58°; C2-C4-O5-H18 179°; C2-C4-C6-C7 -180°; C4-C6-C7-N8 -163°; C6-C7-N8-H21 -175°; hydrogen bond O5-H···O9 1.94 Å  0.00
2          C1-C2-C4-O5 170°; C2-C4-O5-H18 179°; C2-C4-C6-C7 175°; C4-C6-C7-N8 -154°; C6-C7-N8-H21 -2°; hydrogen bond O5-H···O9 1.96 Å    0.66
3          C1-C2-C4-O5 59°; C2-C4-O5-H18 76°; C2-C4-C6-C7 -60°; C4-C6-C7-N8 140°; C6-C7-N8-H21 175°; hydrogen bond O5-H···O9 1.98 Å      1.69
4          C1-C2-C4-O5 60°; C2-C4-O5-H18 -56°; C2-C4-C6-C7 -50°; C4-C6-C7-N8 -63°; C6-C7-N8-H21 172°; hydrogen bond N8-H···O5 2.13 Å     4.23
5          C1-C2-C4-O5 168°; C2-C4-O5-H18 -59°; C2-C4-C6-C7 163°; C4-C6-C7-N8 52°; C6-C7-N8-H21 -9°; hydrogen bond N8-H···O5 2.08 Å      7.75

CC(C)[C@@H](O)CCCO

conformer  shape                                                                                                                       ΔE (kJ/mol)
1          C1-C2-C4-O5 -180°; C2-C4-O5-H18 -174°; C2-C4-C6-C7 -51°; C4-C6-C7-C8 -67°; C6-C7-C8-O9 77°; hydrogen bond O9-H···O5 1.87 Å  0.00
2          C1-C2-C4-O5 62°; C2-C4-O5-H18 -173°; C2-C4-C6-C7 162°; C4-C6-C7-C8 73°; C6-C7-C8-O9 -75°; hydrogen bond O5-H···O9 1.84 Å    0.23
3          C1-C2-C4-O5 163°; C2-C4-O5-H18 67°; C2-C4-C6-C7 161°; C4-C6-C7-C8 67°; C6-C7-C8-O9 -76°; hydrogen bond O9-H···O5 1.86 Å     2.95
4          C1-C2-C4-O5 -69°; C2-C4-O5-H18 143°; C2-C4-C6-C7 157°; C4-C6-C7-C8 50°; C6-C7-C8-O9 53°; hydrogen bond O5-H···O9 1.96 Å     4.49
5          C1-C2-C4-O5 180°; C2-C4-O5-H18 72°; C2-C4-C6-C7 -171°; C4-C6-C7-C8 -51°; C6-C7-C8-O9 84°; hydrogen bond O9-H···O5 1.92 Å    6.69

CC(C)[C@@H](O)CF

conformer  shape                                                  ΔE (kJ/mol)
1          C1-C2-C4-O5 58°; C2-C4-O5-H16 173°; C2-C4-C6-F7 -175°  0.00
2          C1-C2-C4-O5 58°; C2-C4-O5-H16 70°; C2-C4-C6-F7 -60°    2.64
3          C1-C2-C4-O5 -64°; C2-C4-O5-H16 178°; C2-C4-C6-F7 179°  2.64
4          C1-C2-C4-O5 -61°; C2-C4-O5-H16 80°; C2-C4-C6-F7 -75°   6.92
5          C1-C2-C4-O5 -62°; C2-C4-O5-H16 77°; C2-C4-C6-F7 -70°   7.95

CC(C)[C@@H](O)CN(C)C

conformer  shape                                                                                                      ΔE (kJ/mol)
1          C1-C2-C4-O5 -180°; C2-C4-O5-H18 152°; C2-C4-C6-N7 -167°; C4-C6-N7-C8 -75°; hydrogen bond O5-H···N7 2.08 Å  0.00
2          C1-C2-C4-O5 64°; C2-C4-O5-H18 157°; C2-C4-C6-N7 -173°; C4-C6-N7-C8 -74°; hydrogen bond O5-H···N7 2.14 Å    2.00
3          C1-C2-C4-O5 -62°; C2-C4-O5-H18 156°; C2-C4-C6-N7 -171°; C4-C6-N7-C8 163°; hydrogen bond O5-H···N7 2.12 Å   3.19
4          C1-C2-C4-O5 -180°; C2-C4-O5-H18 87°; C2-C4-C6-N7 -74°; C4-C6-N7-C8 -140°; hydrogen bond O5-H···N7 2.16 Å   11.40
5          C1-C2-C4-O5 59°; C2-C4-O5-H18 65°; C2-C4-C6-N7 51°; C4-C6-N7-C8 66°                                        16.03